Proton affinities of C#CN1CCCC1 (computed, gas phase, 298.15 K, from a machine-learned potential, ±1.8 kJ/mol)

ion formed: atom; proton affinity (kJ/mol)
C#C[NH+]1CCCC1: N; 883.1